Calculated bond strengths (gas phase, 298.15 K, some bonds left out, ±0.018 eV):

**O=[N+]([O-])C1C=C1**

bond: radicals formed; bond dissociation enthalpy (eV)
C-H: O=[N+]([O-])C1[C]=C1 + hydrogen atom ([H]); 4.917
C-H: O=[N+]([O-])[C]1C=C1 + hydrogen atom ([H]); 4.574
C-N: O=[N+][O-] + [CH]1C=C1; 2.917

**O=[N+]([O-])C1C=C1CCO**

C-H: O=[N+]([O-])C1[C]=C1CCO + hydrogen atom ([H]); 4.874
C-C: O=[N+]([O-])C1[C]=C1 + [CH2]CO; 4.799
O-H: [O]CCC1=CC1[N+](=O)[O-] + hydrogen atom ([H]); 4.724
C-H: O=[N+]([O-])[C]1C=C1CCO + hydrogen atom ([H]); 4.489
C-O: [CH2]CC1=CC1[N+](=O)[O-] + hydroxyl radical ([OH]); 4.239
C-H: O=[N+]([O-])C1C=C1C[CH]O + hydrogen atom ([H]); 4.167
C-H: O=[N+]([O-])C1C=C1[CH]CO + hydrogen atom ([H]); 3.940
C-C: [CH2]C1=CC1[N+](=O)[O-] + [CH2]O; 3.414
C-N: O=[N+][O-] + OCCC1=C[CH]1; 3.035

**OB(O)C1C=C1**

B-O: hydroxyl radical ([OH]) + O[B]C1C=C1; 6.506
O-H: [O]B(O)C1C=C1 + hydrogen atom ([H]); 4.943
C-H: OB(O)C1[C]=C1 + hydrogen atom ([H]); 4.685
C-B: O[B]O + [CH]1C=C1; 4.533
C-H: OB(O)[C]1C=C1 + hydrogen atom ([H]); 3.958

**OC1=CC1C1CC1**

C-H: OC1=[C]C1C1CC1 + hydrogen atom ([H]); 4.778
C-H: OC1=CC1C1[CH]C1 + hydrogen atom ([H]); 4.709
C-O: hydroxyl radical ([OH]) + [C]1=CC1C1CC1; 4.507
C-H: OC1=CC1[C]1CC1 + hydrogen atom ([H]); 4.498
C-H: OC1=C[C]1C1CC1 + hydrogen atom ([H]); 4.156
C-C: OC1=C[CH]1 + [CH]1CC1; 4.145

**OC1=CC1CF**

C-H: OC1=[C]C1CF + hydrogen atom ([H]); 4.869
C-F: [CH2]C1C=C1O + fluorine atom ([F]); 4.751
C-O: hydroxyl radical ([OH]) + FCC1[C]=C1; 4.634
C-H: OC1=CC1[CH]F + hydrogen atom ([H]); 4.262
C-H: OC1=C[C]1CF + hydrogen atom ([H]); 4.207
C-C: OC1=C[CH]1 + [CH2]F; 3.879

**OC1C=C1**

C-H: OC1[C]=C1 + hydrogen atom ([H]); 4.515
C-H: O[C]1C=C1 + hydrogen atom ([H]); 4.369
C-O: hydroxyl radical ([OH]) + [CH]1C=C1; 4.312
O-H: [O]C1C=C1 + hydrogen atom ([H]); 4.130